# Calculated vibrations (gas phase, harmonic)

## C=C[C@@H](OC(=O)Cc1ccccc1)c1cccs1, C15H14O2S

Frequencies (harmonic, cm-1): 19, 26, 36, 45, 70, 78, 102, 140, 156, 193, 242, 269, 308, 350, 352, 408, 412, 479, 516, 528, 561, 589, 615, 627, 654, 678, 704, 715, 726, 735, 774, 786, 850, 852, 856, 878, 912, 919, 932, 948, 951, 986, 990, 1004, 1016, 1019, 1028, 1050, 1062, 1098, 1101, 1129, 1157, 1174, 1201, 1208, 1220, 1236, 1286, 1307, 1316, 1327, 1337, 1359, 1370, 1404, 1453, 1473, 1477, 1489, 1533, 1575, 1634, 1653, 1696, 1793, 3075, 3076, 3137, 3161, 3173, 3175, 3175, 3186, 3196, 3206, 3214, 3227, 3251, 3258
Zero-point energy: 662 kJ/mol
Entropy at 298.15 K (vibrations below 60 cm^-1 counted as 60): 544.4 J/(mol K)
Rotational constants (GHz): 0.495, 0.379, 0.311

## CC[C@@H]1COC(=O)[C@H]1C(=O)OC, C8H12O4

Frequencies (harmonic, cm-1): 39, 57, 90, 111, 152, 156, 176, 200, 222, 256, 298, 333, 411, 432, 509, 544, 632, 702, 719, 785, 792, 901, 928, 942, 977, 1019, 1038, 1058, 1078, 1118, 1154, 1176, 1185, 1187, 1213, 1230, 1246, 1258, 1305, 1325, 1351, 1396, 1398, 1424, 1429, 1480, 1495, 1497, 1507, 1509, 1516, 1531, 1797, 1850, 3022, 3038, 3046, 3055, 3064, 3069, 3073, 3111, 3125, 3136, 3154, 3186
Zero-point energy: 522 kJ/mol
Entropy at 298.15 K (vibrations below 60 cm^-1 counted as 60): 459.4 J/(mol K)
Rotational constants (GHz): 1.146, 0.863, 0.553

## C=C[C@@H](Cl)O/C=C/CC, C7H11ClO

Frequencies (harmonic, cm-1): 53, 57, 94, 120, 146, 215, 232, 263, 322, 366, 374, 440, 475, 623, 666, 763, 783, 824, 931, 948, 953, 958, 1008, 1020, 1070, 1099, 1154, 1190, 1212, 1269, 1292, 1312, 1321, 1357, 1361, 1386, 1416, 1470, 1492, 1506, 1513, 1699, 1712, 3030, 3039, 3072, 3089, 3115, 3122, 3152, 3180, 3191, 3209, 3247
Zero-point energy: 436 kJ/mol
Entropy at 298.15 K (vibrations below 60 cm^-1 counted as 60): 428.8 J/(mol K)
Rotational constants (GHz): 2.580, 0.651, 0.572

## O=[N+]([O-])[C@@H]1N[C@H]2CCC[C@H]21, C6H10N2O2

Frequencies (harmonic, cm-1): 50, 73, 171, 228, 265, 327, 384, 468, 576, 633, 643, 672, 751, 841, 852, 857, 879, 905, 942, 966, 969, 980, 1062, 1070, 1109, 1137, 1157, 1180, 1209, 1258, 1272, 1297, 1306, 1317, 1332, 1345, 1364, 1368, 1401, 1416, 1480, 1492, 1507, 1612, 3041, 3051, 3068, 3092, 3102, 3105, 3108, 3123, 3129, 3562
Zero-point energy: 440 kJ/mol
Entropy at 298.15 K (vibrations below 60 cm^-1 counted as 60): 382.1 J/(mol K)
Rotational constants (GHz): 3.159, 0.963, 0.827